# Tautomeric equilibria (calculated, isolated molecules, 298.15 K, machine-learned potential, ±1.5 kJ/mol)

tautomer A: tautomer B; ΔH (A to B) (kJ/mol); ΔG (A to B) (kJ/mol)
- O=CC(O)C(O)CO: OCC(O)=C(O)CO; 35; 31
- O=CC(O)C(O)CO: O=C(CO)C(O)CO; -9; -12
- O=CC(O)C(O)CO: OC=C(O)C(O)CO; 29; 29